Tautomeric equilibria (computed, isolated molecules, 298.15 K, ±3 kJ/mol)

tautomer A,tautomer B,ΔH (A to B) (kJ/mol),ΔG (A to B) (kJ/mol)
CC(=O)OC1CC(C(N)=O)CO1,CC(=O)OC1CC(C(=N)O)CO1,50,50
CC(=O)OC1CC(C(N)=O)CO1,CC(=O)OC1CC(=C(N)O)CO1,97,96
CC(=O)OC1CC(C(N)=O)CO1,C=C(O)OC1CC(C(N)=O)CO1,100,105
CC(=O)OC1CC(C(N)=O)CO1,C=C(O)OC1CC(=C(N)O)CO1,199,203
O=C(OC1CCCCC1)c1ccccc1CCCc1c[nH]nn1,O=C(OC1CCCCC1)c1ccccc1CCCc1cn[nH]n1,-21,-23
O=C(OC1CCCCC1)c1ccccc1CCCc1c[nH]nn1,O=C(OC1CCCCC1)c1ccccc1CCCc1cnn[nH]1,1,-4
O=C(O)COC(=O)Cc1ccccc1,OC(O)=COC(O)=Cc1ccccc1,202,202
O=C(O)COC(=O)Cc1ccccc1,O=C(Cc1ccccc1)OC=C(O)O,106,104
O=C(O)COC(=O)Cc1ccccc1,O=C(O)COC(O)=Cc1ccccc1,98,97